## Conformers, computed (isolated molecules, atoms numbered as in the SMILES, hydrogens last, from a machine-learned potential, ±0.4 kJ/mol)

### CC(C)C(=O)C(=O)Oc1ccccc1

conformer: shape, energy above the lowest (kJ/mol)
- 1: C1-C2-C4-O5 113°; C2-C4-C6-O7 -22°; C4-C6-O8-C9 180°; C6-O8-C9-C10 127°, 0.0
- 2: C1-C2-C4-O5 13°; C2-C4-C6-O7 20°; C4-C6-O8-C9 -178°; C6-O8-C9-C10 93°, 0.5
- 3: C1-C2-C4-O5 117°; C2-C4-C6-O7 143°; C4-C6-O8-C9 -178°; C6-O8-C9-C10 -109°, 5.8
- 4: C1-C2-C4-O5 -137°; C2-C4-C6-O7 39°; C4-C6-O8-C9 -177°; C6-O8-C9-C10 103°, 7.0

### CC(C)C(=O)C(=O)[SiH3]

- 1: C1-C2-C4-O5 19°; C2-C4-C6-O7 7°, 0.0
- 2: C1-C2-C4-O5 117°; C2-C4-C6-O7 1°, 6.5